**Bond dissociation enthalpies (computed, gas phase, 298.15 K, some bonds left out, from a machine-learned potential, ±2 kJ/mol)**

COCC(=O)C=C(O)CF

bond	radicals formed	bond dissociation enthalpy (kJ/mol)
C-O	[CH3] (methyl radical) + [O]CC(=O)C=C(O)CF	351.8
C-O	C[O] (methoxy radical) + [CH2]C(=O)C=C(O)CF	325.5
C-C	[CH2]OC + O=[C]C=C(O)CF	350.9
C-C	COC[C]=O + [CH]=C(O)CF	457.2
C-O	COCC(=O)C=[C]CF + [OH] (hydroxyl radical)	505.6
C-F	[CH2]C(O)=CC(=O)COC + [F] (fluorine atom)	411.1
C-H	[CH2]OCC(=O)C=C(O)CF + [H] (hydrogen atom)	404.9
C-H	CO[CH]C(=O)C=C(O)CF + [H] (hydrogen atom)	350.6
C-H	COCC(=O)[C]=C(O)CF + [H] (hydrogen atom)	496.4
O-H	COCC(=O)C=C([O])CF + [H] (hydrogen atom)	400.9
C-H	COCC(=O)C=C(O)[CH]F + [H] (hydrogen atom)	370.6

C=C(OC)C1NCCS1

bond	radicals formed	bond dissociation enthalpy (kJ/mol)
C-O	C=[C]C1NCCS1 + C[O] (methoxy radical)	421.0
C-O	C=C([O])C1NCCS1 + [CH3] (methyl radical)	259.2
C-C	C=[C]OC + [CH]1NCCS1	391.6
C-H	[CH]=C(OC)C1NCCS1 + [H] (hydrogen atom)	475.1
C-H	[CH2]OC(=C)C1NCCS1 + [H] (hydrogen atom)	412.7
C-H	C=C(OC)[C]1NCCS1 + [H] (hydrogen atom)	342.5
N-H	C=C(OC)C1[N]CCS1 + [H] (hydrogen atom)	400.9
C-H	C=C(OC)C1N[CH]CS1 + [H] (hydrogen atom)	397.0
C-H	C=C(OC)C1NC[CH]S1 + [H] (hydrogen atom)	384.3

CC(=O)Nc1ccc(C(C)=O)o1

bond	radicals formed	bond dissociation enthalpy (kJ/mol)
C-C	[CH3] (methyl radical) + CC(=O)c1ccc(N[C]=O)o1	376.0
C-N	C[C]=O (acetyl radical) + CC(=O)c1ccc([NH])o1	296.9
C-N	CC([NH])=O + CC(=O)c1cc[c]o1	492.3
C-C	CC(=O)Nc1cc[c]o1 + C[C]=O (acetyl radical)	452.4
C-C	CC(=O)Nc1ccc([C]=O)o1 + [CH3] (methyl radical)	357.6
C-H	[CH2]C(=O)Nc1ccc(C(C)=O)o1 + [H] (hydrogen atom)	408.6
N-H	CC(=O)[N]c1ccc(C(C)=O)o1 + [H] (hydrogen atom)	358.9
C-H	CC(=O)Nc1[c]cc(C(C)=O)o1 + [H] (hydrogen atom)	509.2
C-H	CC(=O)Nc1c[c]c(C(C)=O)o1 + [H] (hydrogen atom)	500.0
C-H	[CH2]C(=O)c1ccc(NC(C)=O)o1 + [H] (hydrogen atom)	402.5

C=CN(C)Cc1ccc(OC)cc1

bond	radicals formed	bond dissociation enthalpy (kJ/mol)
C-N	[CH]=C (vinyl radical) + C[N]Cc1ccc(OC)cc1	405.1
C-N	C=C[N]Cc1ccc(OC)cc1 + [CH3] (methyl radical)	295.3
C-N	C=C[N]C + [CH2]c1ccc(OC)cc1	242.2
C-C	[CH2]N(C)C=C + COc1cc[c]cc1	395.0
C-O	C=CN(C)Cc1cc[c]cc1 + C[O] (methoxy radical)	426.1
C-O	C=CN(C)Cc1ccc([O])cc1 + [CH3] (methyl radical)	269.1
C-H	[CH]=CN(C)Cc1ccc(OC)cc1 + [H] (hydrogen atom)	475.8
C-H	C=[C]N(C)Cc1ccc(OC)cc1 + [H] (hydrogen atom)	446.7
C-H	[CH2]N(C=C)Cc1ccc(OC)cc1 + [H] (hydrogen atom)	382.7
C-H	C=CN(C)[CH]c1ccc(OC)cc1 + [H] (hydrogen atom)	350.5
C-H	C=CN(C)Cc1[c]cc(OC)cc1 + [H] (hydrogen atom)	471.1
C-H	C=CN(C)Cc1c[c]c(OC)cc1 + [H] (hydrogen atom)	471.4
C-H	[CH2]Oc1ccc(CN(C)C=C)cc1 + [H] (hydrogen atom)	408.2

CC(=O)c1cccnc1N[N+](=O)[O-]

bond	radicals formed	bond dissociation enthalpy (kJ/mol)
C-C	[CH3] (methyl radical) + O=[C]c1cccnc1N[N+](=O)[O-]	355.4
C-C	C[C]=O (acetyl radical) + O=[N+]([O-])Nc1[c]cccn1	399.5
C-N	CC(=O)c1[c]nccc1 + [NH][N+](=O)[O-]	408.3
C-H	[CH2]C(=O)c1cccnc1N[N+](=O)[O-] + [H] (hydrogen atom)	399.7
C-H	CC(=O)c1[c]ccnc1N[N+](=O)[O-] + [H] (hydrogen atom)	467.9
C-H	CC(=O)c1c[c]cnc1N[N+](=O)[O-] + [H] (hydrogen atom)	479.1
C-H	CC(=O)c1cc[c]nc1N[N+](=O)[O-] + [H] (hydrogen atom)	456.5
N-H	CC(=O)c1cccnc1[N][N+](=O)[O-] + [H] (hydrogen atom)	387.0
N-N	CC(=O)c1cccnc1[NH] + O=[N+][O-]	150.0

CNc1nnc(C(F)(F)OC)c(N)c1C#N

bond	radicals formed	bond dissociation enthalpy (kJ/mol)
C-N	[CH3] (methyl radical) + COC(F)(F)c1nnc([NH])c(C#N)c1N	346.5
C-N	C[NH] + COC(F)(F)c1nn[c]c(C#N)c1N	452.7
C-C	CNc1nn[c]c(N)c1C#N + CO[C](F)F	429.3
C-F	CNc1nnc([C](F)OC)c(N)c1C#N + [F] (fluorine atom)	482.6
C-O	CNc1nnc([C](F)F)c(N)c1C#N + C[O] (methoxy radical)	399.1
C-O	CNc1nnc(C([O])(F)F)c(N)c1C#N + [CH3] (methyl radical)	362.9
C-N	CNc1nnc(C(F)(F)OC)[c]c1C#N + [NH2] (amino radical)	469.0
C-C	CNc1[c]c(N)c(C(F)(F)OC)nn1 + [C]#N	567.5
C-H	[CH2]Nc1nnc(C(F)(F)OC)c(N)c1C#N + [H] (hydrogen atom)	390.6
N-H	C[N]c1nnc(C(F)(F)OC)c(N)c1C#N + [H] (hydrogen atom)	409.8
C-H	[CH2]OC(F)(F)c1nnc(NC)c(C#N)c1N + [H] (hydrogen atom)	420.0
N-H	CNc1nnc(C(F)(F)OC)c([NH])c1C#N + [H] (hydrogen atom)	424.5